Conformers (calculated, isolated molecules, atoms numbered as in the SMILES, hydrogens last, from a machine-learned potential, ±0.4 kJ/mol)

N[C@@H](C(=O)c1cnc[nH]1)c1nc[nH]c1O[C@@]1(S)C[C@H]2CCO[C@H]21

{"conformer": "1", "shape": "H24-N1-C2-C3 -159°; N1-C2-C3-O4 45°; C2-C3-C5-C6 5°; N1-C2-C10-N11 20°; N13-C14-O15-C16 68°; hydrogen bond N13-H···O22 2.07 Å", "relative_energy_kj_per_mol": 0.0}
{"conformer": "2", "shape": "H24-N1-C2-C3 42°; N1-C2-C3-O4 -120°; C2-C3-C5-C6 5°; N1-C2-C10-N11 -41°; N13-C14-O15-C16 75°; hydrogen bond N13-H···O22 2.00 Å", "relative_energy_kj_per_mol": 1.0}
{"conformer": "3", "shape": "H24-N1-C2-C3 -82°; N1-C2-C3-O4 156°; C2-C3-C5-C6 2°; N1-C2-C10-N11 -43°; N13-C14-O15-C16 -103°", "relative_energy_kj_per_mol": 1.0}
{"conformer": "4", "shape": "H24-N1-C2-C3 28°; N1-C2-C3-O4 15°; C2-C3-C5-C6 179°; N1-C2-C10-N11 -45°; N13-C14-O15-C16 77°", "relative_energy_kj_per_mol": 6.8}
{"conformer": "5", "shape": "H24-N1-C2-C3 -81°; N1-C2-C3-O4 2°; C2-C3-C5-C6 -2°; N1-C2-C10-N11 129°; N13-C14-O15-C16 75°", "relative_energy_kj_per_mol": 13.6}

N[C@@H](C(=O)c1cnc[nH]1)c1nc[nH]c1O[C@]1(S)C[C@@H]2CCO[C@@H]21

{"conformer": "1", "shape": "H24-N1-C2-C3 66°; N1-C2-C3-O4 13°; C2-C3-C5-C6 164°; N1-C2-C10-N11 153°; N13-C14-O15-C16 -68°; hydrogen bond N9-H···N11 1.91 Å; hydrogen bond N13-H···O22 2.02 Å", "relative_energy_kj_per_mol": 0.0}
{"conformer": "2", "shape": "H24-N1-C2-C3 154°; N1-C2-C3-O4 -167°; C2-C3-C5-C6 153°; N1-C2-C10-N11 72°; N13-C14-O15-C16 -70°; hydrogen bond N9-H···N1 2.05 Å; hydrogen bond N13-H···O22 2.00 Å", "relative_energy_kj_per_mol": 14.5}
{"conformer": "3", "shape": "H24-N1-C2-C3 49°; N1-C2-C3-O4 10°; C2-C3-C5-C6 164°; N1-C2-C10-N11 151°; N13-C14-O15-C16 -62°; hydrogen bond N9-H···N11 1.92 Å", "relative_energy_kj_per_mol": 16.9}
{"conformer": "4", "shape": "H24-N1-C2-C3 175°; N1-C2-C3-O4 132°; C2-C3-C5-C6 -161°; N1-C2-C10-N11 -3°; N13-C14-O15-C16 93°; hydrogen bond N9-H···N1 2.09 Å", "relative_energy_kj_per_mol": 26.0}

Cc1sc(/C=N/c2onnc2S(C)(=O)=O)c(C(=O)O)c1O

{"conformer": "1", "shape": "S3-C4-C5-N6 -179°; C5-N6-C7-O8 144°; N10-C11-S12-C13 54°; C4-C16-C17-O18 -180°; C16-C17-O19-H29 -1°; hydrogen bond O19-H···N6 1.67 Å; hydrogen bond O21-H···O18 1.69 Å", "relative_energy_kj_per_mol": 0.0}
{"conformer": "2", "shape": "S3-C4-C5-N6 180°; C5-N6-C7-O8 -144°; N10-C11-S12-C13 -54°; C4-C16-C17-O18 180°; C16-C17-O19-H29 0°; hydrogen bond O19-H···N6 1.67 Å; hydrogen bond O21-H···O18 1.69 Å", "relative_energy_kj_per_mol": 0.5}
{"conformer": "3", "shape": "S3-C4-C5-N6 -178°; C5-N6-C7-O8 17°; N10-C11-S12-C13 70°; C4-C16-C17-O18 176°; C16-C17-O19-H29 -1°; hydrogen bond O19-H···N6 1.71 Å; hydrogen bond O21-H···O18 1.68 Å", "relative_energy_kj_per_mol": 5.5}
{"conformer": "4", "shape": "S3-C4-C5-N6 -180°; C5-N6-C7-O8 1°; N10-C11-S12-C13 -2°; C4-C16-C17-O18 180°; C16-C17-O19-H29 0°; hydrogen bond O19-H···N6 1.70 Å; hydrogen bond O21-H···O18 1.68 Å", "relative_energy_kj_per_mol": 12.3}
{"conformer": "5", "shape": "S3-C4-C5-N6 0°; C5-N6-C7-O8 17°; N10-C11-S12-C13 113°; C4-C16-C17-O18 -180°; C16-C17-O19-H29 180°; hydrogen bond O21-H···O18 1.82 Å", "relative_energy_kj_per_mol": 16.4}

Cc1sc(/C=N\c2onnc2S(C)(=O)=O)c(C(=O)O)c1O

{"conformer": "1", "shape": "S3-C4-C5-N6 41°; C5-N6-C7-O8 -120°; N10-C11-S12-C13 67°; C4-C16-C17-O18 173°; C16-C17-O19-H29 177°; hydrogen bond O21-H···O18 1.84 Å", "relative_energy_kj_per_mol": 0.0}
{"conformer": "2", "shape": "S3-C4-C5-N6 136°; C5-N6-C7-O8 -58°; N10-C11-S12-C13 -43°; C4-C16-C17-O18 166°; C16-C17-O19-H29 170°; hydrogen bond O19-H···O14 1.94 Å; hydrogen bond O21-H···O18 1.84 Å", "relative_energy_kj_per_mol": 7.6}
{"conformer": "3", "shape": "S3-C4-C5-N6 -29°; C5-N6-C7-O8 115°; N10-C11-S12-C13 -2°; C4-C16-C17-O18 -178°; C16-C17-O19-H29 -179°; hydrogen bond O21-H···O18 1.83 Å", "relative_energy_kj_per_mol": 9.7}
{"conformer": "4", "shape": "S3-C4-C5-N6 36°; C5-N6-C7-O8 -119°; N10-C11-S12-C13 65°; C4-C16-C17-O18 -7°; C16-C17-O19-H29 -180°", "relative_energy_kj_per_mol": 13.1}

CO/C(CC1CC1)=N/C[SiH3]

{"conformer": "1", "shape": "C1-O2-C3-C4 -177°; O2-C3-C4-C5 93°; C3-C4-C5-C6 -149°; C3-N8-C9-Si10 -98°", "relative_energy_kj_per_mol": 0.0}
{"conformer": "2", "shape": "C1-O2-C3-C4 -178°; O2-C3-C4-C5 69°; C3-C4-C5-C6 82°; C3-N8-C9-Si10 -95°", "relative_energy_kj_per_mol": 0.8}
{"conformer": "3", "shape": "C1-O2-C3-C4 177°; O2-C3-C4-C5 -77°; C3-C4-C5-C6 -158°; C3-N8-C9-Si10 -116°", "relative_energy_kj_per_mol": 0.9}
{"conformer": "4", "shape": "C1-O2-C3-C4 179°; O2-C3-C4-C5 39°; C3-C4-C5-C6 152°; C3-N8-C9-Si10 95°", "relative_energy_kj_per_mol": 1.9}

CO/C(CC1CC1)=N\C[SiH3]

{"conformer": "1", "shape": "C1-O2-C3-C4 -12°; O2-C3-C4-C5 -81°; C3-C4-C5-C6 -51°; C3-N8-C9-Si10 92°", "relative_energy_kj_per_mol": 0.0}
{"conformer": "2", "shape": "C1-O2-C3-C4 10°; O2-C3-C4-C5 83°; C3-C4-C5-C6 -19°; C3-N8-C9-Si10 90°", "relative_energy_kj_per_mol": 1.4}
{"conformer": "3", "shape": "C1-O2-C3-C4 25°; O2-C3-C4-C5 72°; C3-C4-C5-C6 146°; C3-N8-C9-Si10 88°", "relative_energy_kj_per_mol": 1.9}
{"conformer": "4", "shape": "C1-O2-C3-C4 0°; O2-C3-C4-C5 175°; C3-C4-C5-C6 -160°; C3-N8-C9-Si10 -92°", "relative_energy_kj_per_mol": 2.3}
{"conformer": "5", "shape": "C1-O2-C3-C4 -5°; O2-C3-C4-C5 178°; C3-C4-C5-C6 -157°; C3-N8-C9-Si10 92°", "relative_energy_kj_per_mol": 2.6}